# Reaction enthalpies from bond strengths, computed (isolated molecules, 298.15 K, bond dissociation enthalpies in kcal/mol, ±0.6 kcal/mol)

C#CCc1cc(=O)c2ccccc2o1 + C (methane) -> Cc1cc(=O)c2ccccc2o1 + C#CC (propyne): ΔH -0.3 kcal/mol
  broken: C-C in C#CCc1cc(=O)c2ccccc2o1 93.6, C-H in C (methane) 104.7
  formed: C-C in Cc1cc(=O)c2ccccc2o1 107.1, C-H in C#CC (propyne) 91.5

C=C(C)c1cc(=O)c2ccccc2o1 + ClCl (chlorine) -> C=C(C)Cl + O=c1cc(Cl)oc2ccccc12: ΔH -14.9 kcal/mol
  broken: C-C in C=C(C)c1cc(=O)c2ccccc2o1 116.4, Cl-Cl in ClCl (chlorine) 57.8
  formed: C-Cl in C=C(C)Cl 94.0, C-Cl in O=c1cc(Cl)oc2ccccc12 95.1

CCc1cc(=O)c2ccccc2o1 + CCl (chloromethane) -> CCC (propane) + O=c1cc(Cl)oc2ccccc12: ΔH 5.3 kcal/mol
  broken: C-C in CCc1cc(=O)c2ccccc2o1 105.8, C-Cl in CCl (chloromethane) 83.6
  formed: C-C in CCC (propane) 89.0, C-Cl in O=c1cc(Cl)oc2ccccc12 95.1

C[Si](C)(C)c1cc(=O)c2ccccc2o1 + N (ammonia) -> C[Si](C)(C)N + O=c1ccoc2ccccc12: ΔH -10.5 kcal/mol
  broken: Si-C in C[Si](C)(C)c1cc(=O)c2ccccc2o1 104.4, N-H in N (ammonia) 107.2
  formed: Si-N in C[Si](C)(C)N 109.6, C-H in O=c1ccoc2ccccc12 112.5